Computed conformers (gas phase, atoms numbered as in the SMILES, hydrogens last, ±0.4 kJ/mol):

CS(=O)(=O)c1ccc(CC(=O)O)cc1

conformer  shape                                                                        energy above the lowest (kJ/mol)
1          C1-S2-C5-C6 -90°; C7-C8-C9-C10 89°; C8-C9-C10-O11 -1°; C9-C10-O12-H22 -180°  0.0
2          C1-S2-C5-C6 90°; C7-C8-C9-C10 -88°; C8-C9-C10-O11 95°; C9-C10-O12-H22 177°   0.2
3          C1-S2-C5-C6 90°; C7-C8-C9-C10 99°; C8-C9-C10-O11 93°; C9-C10-O12-H22 176°    0.5
4          C1-S2-C5-C6 87°; C7-C8-C9-C10 -72°; C8-C9-C10-O11 52°; C9-C10-O12-H22 -179°  0.9

CS(=O)(=O)c1ccc(CO)cc1

conformer  shape                                                    energy above the lowest (kJ/mol)
1          C1-S2-C5-C6 -89°; C7-C8-C9-O10 -33°; C8-C9-O10-H20 -63°  0.0
2          C1-S2-C5-C6 91°; C7-C8-C9-O10 -143°; C8-C9-O10-H20 62°   0.6
3          C1-S2-C5-C6 -88°; C7-C8-C9-O10 178°; C8-C9-O10-H20 178°  1.8
4          C1-S2-C5-C6 -88°; C7-C8-C9-O10 77°; C8-C9-O10-H20 -178°  5.0

CS(=O)(=O)c1ccc(OC(F)(F)F)cc1

conformer  shape                                                   energy above the lowest (kJ/mol)
1          C1-S2-C5-C6 89°; C7-C8-O9-C10 -178°; C8-O9-C10-F11 59°  0.0
2          C1-S2-C5-C6 -87°; C7-C8-O9-C10 94°; C8-O9-C10-F11 60°   0.4

C[S@@](=O)c1ccc(-c2ccc([N+](=O)[O-])cc2)cc1

conformer  shape                                                    energy above the lowest (kJ/mol)
1          C1-S2-C4-C5 75°; C6-C7-C8-C9 141°; C10-C11-N12-O13 0°    0.0
2          C1-S2-C4-C5 78°; C6-C7-C8-C9 40°; C10-C11-N12-O13 -180°  0.1

C[S@@](=O)c1ccc(C2CC2)cc1

conformer  shape                               energy above the lowest (kJ/mol)
1          C1-S2-C4-C5 77°; C6-C7-C8-C9 35°    0.0
2          C1-S2-C4-C5 78°; C6-C7-C8-C9 125°   4.4
3          C1-S2-C4-C5 -104°; C6-C7-C8-C9 56°  4.4

C[S@@](=O)c1ccc(CCO)cc1

conformer  shape                                                                      energy above the lowest (kJ/mol)
1          C1-S2-C4-C5 79°; C6-C7-C8-C9 94°; C7-C8-C9-O10 -62°; C8-C9-O10-H22 63°     0.0
2          C1-S2-C4-C5 -106°; C6-C7-C8-C9 82°; C7-C8-C9-O10 62°; C8-C9-O10-H22 -61°   0.3
3          C1-S2-C4-C5 79°; C6-C7-C8-C9 91°; C7-C8-C9-O10 -180°; C8-C9-O10-H22 -179°  3.9
4          C1-S2-C4-C5 76°; C6-C7-C8-C9 80°; C7-C8-C9-O10 -68°; C8-C9-O10-H22 173°    4.0
5          C1-S2-C4-C5 -106°; C6-C7-C8-C9 86°; C7-C8-C9-O10 180°; C8-C9-O10-H22 179°  4.3